Calculated enthalpies of homolysis of COc1ccc2cccc(SC)c2c1 (isolated molecules, 298.15 K, ±0.6 kcal/mol)

bond	radicals formed	enthalpy of homolysis (kcal/mol)
C-H	COc1[c]cc2cccc(SC)c2c1 + [H]	114.4
C-H	COc1[c]c2c(SC)cccc2cc1 + [H]	113.3
C-H	COc1c[c]c2cccc(SC)c2c1 + [H]	113.1
C-H	COc1ccc2cc[c]c(SC)c2c1 + [H]	113.1
C-H	COc1ccc2[c]ccc(SC)c2c1 + [H]	113.1
C-H	COc1ccc2c[c]cc(SC)c2c1 + [H]	112.9
C-O	C[O] + CSc1cccc2cc[c]cc12	103.2
C-H	[CH2]Oc1ccc2cccc(SC)c2c1 + [H]	98.2
C-H	[CH2]Sc1cccc2ccc(OC)cc12 + [H]	94.2
C-S	COc1ccc2ccc[c]c2c1 + C[S]	86.6
C-S	COc1ccc2cccc([S])c2c1 + [CH3]	64.4
C-O	[CH3] + CSc1cccc2ccc([O])cc12	64.1